Tautomers, calculated (isolated molecules, 298.15 K, ±0.3 to 0.9 kcal/mol):

| tautomer A | tautomer B | ΔH (A to B) (kcal/mol) | ΔG (A to B) (kcal/mol) |
| --- | --- | --- | --- |
| CS(=O)(=O)c1ccccc1CN=C(O)N=c1[nH]cn[nH]1 | CS(=O)(=O)c1ccccc1CNC(=O)Nc1nc[nH]n1 | -19.6 | -20.4 |
| CS(=O)(=O)c1ccccc1CNC(=O)Nc1ncn[nH]1 | CS(=O)(=O)c1ccccc1CNC(=O)Nc1nc[nH]n1 | 1.8 | 1.9 |
| CS(=O)(=O)c1ccccc1CN=C(O)N=c1nc[nH][nH]1 | CS(=O)(=O)c1ccccc1CNC(=O)Nc1nc[nH]n1 | -34.0 | -34.8 |
| CS(=O)(=O)c1ccccc1CNC(O)=Nc1nnc[nH]1 | CS(=O)(=O)c1ccccc1CNC(=O)Nc1nc[nH]n1 | -9.7 | -10.5 |
| O=c1[nH]c2ccccc2[nH]1 | Oc1nc2ccccc2[nH]1 | 11.4 | 11.2 |
| COc1cccc(C=CC=C(C)O)c1 | COc1cccc(C=CCC(C)=O)c1 | -5.1 | -5.3 |
| COc1cccc(CC=CC(C)=O)c1 | COc1cccc(C=CCC(C)=O)c1 | -0.1 | -0.5 |
| C=C(O)C=CCc1cccc(OC)c1 | COc1cccc(C=CCC(C)=O)c1 | -10.7 | -11.5 |
| C=C(O)CC=Cc1cccc(OC)c1 | COc1cccc(C=CCC(C)=O)c1 | -11.3 | -11.7 |
| CNc1ccncc1C(O)=NC1(S(N)(=O)=O)CCNO1 | CNc1ccncc1C(=O)NC1(S(N)(=O)=O)CCNO1 | -8.2 | -7.5 |
| CN=c1cc[nH]cc1C(O)=NC1(S(N)(=O)=O)CCNO1 | CNc1ccncc1C(=O)NC1(S(N)(=O)=O)CCNO1 | -16.7 | -16.5 |
| CN=C1C=CN=CC1C(O)=NC1(S(N)(=O)=O)CCNO1 | CNc1ccncc1C(=O)NC1(S(N)(=O)=O)CCNO1 | -39.8 | -39.0 |
| COC(O)=CN=C(O)OCC(C)C | COC(=O)CNC(=O)OCC(C)C | -39.2 | -40.2 |
| COC(=O)CN=C(O)OCC(C)C | COC(=O)CNC(=O)OCC(C)C | -18.6 | -20.0 |
| COC(O)=CNC(=O)OCC(C)C | COC(=O)CNC(=O)OCC(C)C | -23.1 | -24.8 |
| C=Cc1cccc(C(O)=CC)c1 | C=Cc1cccc(C(=O)CC)c1 | -11.2 | -10.7 |
| Cc1ccc(C2=CC2=C(O)O)cc1 | Cc1ccc(C2=CC2C(=O)O)cc1 | -38.9 | -38.4 |
| CCC(C)=CO | CCC(C)C=O | -7.5 | -7.2 |
| C#CCOC(O)=C(N)Cl | C#CCOC(=O)C(N)Cl | -26.9 | -26.7 |
| C#CCOC(O)C(=N)Cl | C#CCOC(=O)C(N)Cl | -17.8 | -18.1 |
| CS(=O)(=O)N1CC(=[N+]([O-])O)C=C1O | CS(=O)(=O)N1CC([N+](=O)[O-])CC1=O | -22.7 | -22.7 |
| CS(=O)(=O)N1CC(=[N+]([O-])O)CC1=O | CS(=O)(=O)N1CC([N+](=O)[O-])CC1=O | -11.0 | -10.5 |
| CS(=O)(=O)N1CC([N+](=O)[O-])C=C1O | CS(=O)(=O)N1CC([N+](=O)[O-])CC1=O | -14.2 | -14.5 |
| COC(O)=CS(=O)(=O)NCBr | COC(=O)CS(=O)(=O)NCBr | -17.8 | -18.0 |
| CC(=O)Oc1c[nH]c(O)nc1=N | CC(=O)Oc1c[nH]c(=O)nc1N | -14.1 | -14.6 |
| CC(=O)Oc1c[nH]c(=O)[nH]c1=N | CC(=O)Oc1c[nH]c(=O)nc1N | -0.8 | -1.0 |
| CC(=O)Oc1cnc(O)[nH]c1=N | CC(=O)Oc1c[nH]c(=O)nc1N | -10.5 | -10.8 |
| C=C(O)Oc1cnc(O)[nH]c1=N | CC(=O)Oc1c[nH]c(=O)nc1N | -35.6 | -37.4 |